# Reaction thermochemistry (computed, isolated molecules, 298.15 K, ±0.03 eV)

reaction: type, heat of reaction (eV)
- C=CCSSCC(=C)C + C -> C=C + C=C(C)CSSCC: exchange of groups with methane, 0.226
- C=CCSSCC(=C)C + [H][H] -> C=C(C)CSSCCC: hydrogenation of the C=C bond, -1.306
- C=CCSSCC(=C)C + [H][H] -> C=CCSSCC(C)C: hydrogenation of the C=C bond, -1.188
- C=CCSSCC(=C)C + ClCl -> C=CCSSCC(=C)CCl + Cl: chlorination of a saturated carbon, -1.193
- ONC1(F)CNCO1 + ClCl -> ONC1(F)CNC(Cl)O1 + Cl: chlorination of a saturated carbon, -1.372
- ONC1(F)CNCO1 + ClCl -> ONC1(F)OCNC1Cl + Cl: chlorination of a saturated carbon, -1.258